Bond dissociation enthalpy by substituent (calculated, gas phase, 298.15 K, ±0.018 eV):

substituent	molecule	product	bond dissociation enthalpy (eV)
phenyl	FC(F)(F)CCc1ccccc1	FC(F)(F)C[CH]c1ccccc1 + [H]	3.862
chloro	FC(F)(F)CCCl	FC(F)(F)C[CH]Cl + [H]	4.252
methylsulfinyl	CS(=O)CCC(F)(F)F	CS(=O)[CH]CC(F)(F)F + [H]	4.277
bromo	FC(F)(F)CCBr	FC(F)(F)C[CH]Br + [H]	4.308
2-hydroxyethyl	OCCCCC(F)(F)F	OCC[CH]CC(F)(F)F + [H]	4.312
benzyl	FC(F)(F)CCCc1ccccc1	FC(F)(F)C[CH]Cc1ccccc1 + [H]	4.321
2-oxopropyl	CC(=O)CCCC(F)(F)F	CC(=O)C[CH]CC(F)(F)F + [H]	4.340
aminomethyl	NCCCC(F)(F)F	NC[CH]CC(F)(F)F + [H]	4.360
H	CCC(F)(F)F	[CH2]CC(F)(F)F + [H]	4.460